**Computed vibrations of COc1ccc(C)cc1, C8H10O (isolated molecules, harmonic)**

Vibrational wavenumbers, cm⁻¹: 18, 82, 150, 234, 258, 341, 343, 421, 424, 516, 529, 648, 715, 734, 820, 835, 839, 942, 975, 1008, 1033, 1066, 1086, 1130, 1183, 1197, 1213, 1244, 1285, 1335, 1341, 1418, 1446, 1480, 1497, 1504, 1506, 1518, 1557, 1632, 1668, 3020, 3037, 3086, 3103, 3124, 3156, 3172, 3174, 3206, 3219
Zero-point energy: 100.7 kcal/mol
Entropy at 298.15 K (vibrations below 60 cm^-1 counted as 60): 382.5 J/(mol K)
Rotational constants (GHz): 4.815, 0.993, 0.832